**Calculated proton affinities (gas phase, 298.15 K, ±0.5 kcal/mol)**

**C=Cc1cc(C=C)on1**

ion formed           atom  proton affinity (kcal/mol)
C=Cc1cc(C=C)o[nH+]1  N     212.3

**C=Cc1cc(CC)no1**

ion formed          atom  proton affinity (kcal/mol)
C=Cc1cc(CC)[nH+]o1  N     214.4

**C=Cc1cc(CO)on1**

ion formed           atom  proton affinity (kcal/mol)
C=Cc1cc(CO)o[nH+]1   N     212.8
C=Cc1cc(C[OH2+])on1  O     182.0

**C=Cc1cc(Cc2ccccc2)no1**

ion formed                 atom  proton affinity (kcal/mol)
C=Cc1cc(Cc2ccccc2)[nH+]o1  N     217.7

**C=Cc1cc(Cl)on1**

ion formed          atom  proton affinity (kcal/mol)
C=Cc1cc(Cl)o[nH+]1  N     204.8

**C=Cc1cc(F)on1**

ion formed         atom  proton affinity (kcal/mol)
C=Cc1cc(F)o[nH+]1  N     202.6

**C=Cc1cc(N(C)C)no1**

ion formed             atom  proton affinity (kcal/mol)
C=Cc1cc([NH+](C)C)no1  N     215.5

**C=Cc1cc(NC(C)=O)on1**

ion formed               atom  proton affinity (kcal/mol)
C=Cc1cc(NC(C)=O)o[nH+]1  N     215.0
C=Cc1cc(NC(C)=[OH+])on1  O     204.7